A distorted molecule, calculated positions (Å) and forces (meV/Å, ±9). Atoms in the order of the SMILES, hydrogens last

CS(=O)(=O)[C@@H]1CC[C@H](CC(=O)O)CC1:

Energy above the relaxed shape: 6104 meV

30
positions, forces
C 0.315 2.728 -2.978 -4216 -962 -297
S -0.714 1.422 -2.195 1386 -3928 822
O -0.211 0.083 -2.706 -972 3507 945
O -2.135 1.662 -2.237 526 571 -629
C -0.287 1.547 -0.348 -492 7297 -2845
C 1.107 1.310 -0.046 1526 -1764 1563
C 1.303 -0.229 0.141 3644 2340 1174
C 0.370 -0.959 0.998 -128 4729 3659
C 0.632 -2.391 1.165 -1484 675 -2687
C -0.137 -2.912 2.284 7472 -12529 -14372
O -0.604 -2.478 3.113 -8516 9199 15551
O -0.252 -4.464 2.159 2201 3416 -4205
C -0.955 -0.469 0.569 -5153 -4323 -1889
C -1.322 1.053 0.510 49 -8419 -12166
H 1.284 2.484 -2.824 2924 -457 531
H 0.023 2.671 -4.016 125 -86 -318
H -0.073 3.624 -2.568 180 1042 465
H -0.400 2.730 -0.184 160 -1728 -1030
H 1.845 1.743 -0.765 -736 -535 442
H 1.329 1.771 0.939 -104 -23 -448
H 1.338 -0.590 -0.805 -150 -1585 -2982
H 2.342 -0.264 0.500 -85 -550 115
H 0.452 -0.459 2.073 242 -884 -1569
H 0.412 -2.781 0.167 -419 -988 437
H 1.654 -2.496 1.232 2243 -663 815
H -0.562 -4.686 2.969 -1630 -1196 3874
H -1.230 -1.008 -0.465 913 1481 1488
H -1.759 -1.042 1.144 790 1008 -47
H -2.260 1.077 0.034 -1252 604 32
H -1.223 1.262 1.347 958 4752 13571